Conformers, computed (isolated molecules, atoms numbered as in the SMILES, hydrogens last, from a machine-learned potential, ±0.1 kcal/mol):

OCCO/C=C/[C@H]1CO1

{"conformer": "1", "shape": "H10-O1-C2-C3 -56°; O1-C2-C3-O4 63°; C2-C3-O4-C5 -177°; C3-O4-C5-C6 -1°; C5-C6-C7-C8 -74°", "delta_e_kcal_per_mol": 0.00}
{"conformer": "2", "shape": "H10-O1-C2-C3 55°; O1-C2-C3-O4 -63°; C2-C3-O4-C5 178°; C3-O4-C5-C6 2°; C5-C6-C7-C8 37°", "delta_e_kcal_per_mol": 0.90}
{"conformer": "3", "shape": "H10-O1-C2-C3 -55°; O1-C2-C3-O4 62°; C2-C3-O4-C5 -177°; C3-O4-C5-C6 173°; C5-C6-C7-C8 -73°", "delta_e_kcal_per_mol": 1.70}
{"conformer": "4", "shape": "H10-O1-C2-C3 51°; O1-C2-C3-O4 -59°; C2-C3-O4-C5 -82°; C3-O4-C5-C6 -1°; C5-C6-C7-C8 -73°", "delta_e_kcal_per_mol": 1.81}
{"conformer": "5", "shape": "H10-O1-C2-C3 -49°; O1-C2-C3-O4 59°; C2-C3-O4-C5 78°; C3-O4-C5-C6 -165°; C5-C6-C7-C8 -75°", "delta_e_kcal_per_mol": 1.98}

OCCO/C=C\[C@H]1CO1

{"conformer": "1", "shape": "H10-O1-C2-C3 -68°; O1-C2-C3-O4 59°; C2-C3-O4-C5 73°; C3-O4-C5-C6 -138°; C5-C6-C7-C8 -29°; hydrogen bond O1-H···O9 1.94 Å", "delta_e_kcal_per_mol": 0.00}
{"conformer": "2", "shape": "H10-O1-C2-C3 73°; O1-C2-C3-O4 -60°; C2-C3-O4-C5 105°; C3-O4-C5-C6 -139°; C5-C6-C7-C8 -26°; hydrogen bond O1-H···O9 1.96 Å", "delta_e_kcal_per_mol": 0.97}
{"conformer": "3", "shape": "H10-O1-C2-C3 62°; O1-C2-C3-O4 -59°; C2-C3-O4-C5 -73°; C3-O4-C5-C6 142°; C5-C6-C7-C8 -114°; hydrogen bond O1-H···O9 1.96 Å", "delta_e_kcal_per_mol": 1.25}
{"conformer": "4", "shape": "H10-O1-C2-C3 -76°; O1-C2-C3-O4 61°; C2-C3-O4-C5 -99°; C3-O4-C5-C6 141°; C5-C6-C7-C8 -124°; hydrogen bond O1-H···O9 1.95 Å", "delta_e_kcal_per_mol": 1.47}
{"conformer": "5", "shape": "H10-O1-C2-C3 -54°; O1-C2-C3-O4 63°; C2-C3-O4-C5 -174°; C3-O4-C5-C6 173°; C5-C6-C7-C8 153°", "delta_e_kcal_per_mol": 1.75}

NC1=CCC[C@H]1C(F)F

{"conformer": "1", "shape": "H10-N1-C2-C3 -146°; C5-C6-C7-F8 176°", "delta_e_kcal_per_mol": 0.00}
{"conformer": "2", "shape": "H10-N1-C2-C3 -19°; C5-C6-C7-F8 66°", "delta_e_kcal_per_mol": 0.79}
{"conformer": "3", "shape": "H10-N1-C2-C3 -136°; C5-C6-C7-F8 -57°", "delta_e_kcal_per_mol": 1.75}

N#CCC1=C[C@H]1C(=O)O

{"conformer": "1", "shape": "C2-C3-C4-C5 9°; C5-C6-C7-O8 36°; C6-C7-O9-H14 -179°", "delta_e_kcal_per_mol": 0.00}
{"conformer": "2", "shape": "C2-C3-C4-C5 132°; C5-C6-C7-O8 35°; C6-C7-O9-H14 -179°", "delta_e_kcal_per_mol": 0.28}
{"conformer": "3", "shape": "C2-C3-C4-C5 5°; C5-C6-C7-O8 -147°; C6-C7-O9-H14 -179°", "delta_e_kcal_per_mol": 0.54}
{"conformer": "4", "shape": "C2-C3-C4-C5 131°; C5-C6-C7-O8 -146°; C6-C7-O9-H14 -180°", "delta_e_kcal_per_mol": 1.23}
{"conformer": "5", "shape": "C2-C3-C4-C5 -137°; C5-C6-C7-O8 23°; C6-C7-O9-H14 -179°", "delta_e_kcal_per_mol": 1.32}

CCC[C@](O)(OC)C(C)(C)C

{"conformer": "1", "shape": "C1-C2-C3-C4 -177°; C2-C3-C4-O5 -27°; C3-C4-O5-H19 -179°; C3-C4-O6-C7 61°; C3-C4-C8-C9 68°", "delta_e_kcal_per_mol": 0.00}
{"conformer": "2", "shape": "C1-C2-C3-C4 171°; C2-C3-C4-O5 54°; C3-C4-O5-H19 -39°; C3-C4-O6-C7 133°; C3-C4-C8-C9 56°", "delta_e_kcal_per_mol": 0.30}
{"conformer": "3", "shape": "C1-C2-C3-C4 -64°; C2-C3-C4-O5 -177°; C3-C4-O5-H19 -178°; C3-C4-O6-C7 57°; C3-C4-C8-C9 79°", "delta_e_kcal_per_mol": 0.60}
{"conformer": "4", "shape": "C1-C2-C3-C4 -161°; C2-C3-C4-O5 172°; C3-C4-O5-H19 -25°; C3-C4-O6-C7 60°; C3-C4-C8-C9 74°", "delta_e_kcal_per_mol": 0.73}
{"conformer": "5", "shape": "C1-C2-C3-C4 -167°; C2-C3-C4-O5 177°; C3-C4-O5-H19 -44°; C3-C4-O6-C7 166°; C3-C4-C8-C9 -39°", "delta_e_kcal_per_mol": 1.70}

C[C@H]1CC[C@@H](C2CCC2)C1

{"conformer": "1", "shape": "C4-C5-C6-C7 -69°", "delta_e_kcal_per_mol": 0.00}
{"conformer": "2", "shape": "C4-C5-C6-C7 -176°", "delta_e_kcal_per_mol": 0.04}
{"conformer": "3", "shape": "C4-C5-C6-C7 -58°", "delta_e_kcal_per_mol": 0.52}
{"conformer": "4", "shape": "C4-C5-C6-C7 169°", "delta_e_kcal_per_mol": 0.86}
{"conformer": "5", "shape": "C4-C5-C6-C7 173°", "delta_e_kcal_per_mol": 1.45}